Conformers, calculated (gas phase, atoms numbered as in the SMILES, hydrogens last, from a machine-learned potential, ±0.1 kcal/mol):

**COC(=O)c1cccc(NCN)c1**

conformer: shape | energy above the lowest (kcal/mol)
1: C1-O2-C3-O4 0°; O2-C3-C5-C6 3°; C8-C9-N10-C11 161°; C9-N10-C11-N12 -62°; N10-C11-N12-H23 -59° | 0.00
2: C1-O2-C3-O4 0°; O2-C3-C5-C6 179°; C8-C9-N10-C11 -23°; C9-N10-C11-N12 -62°; N10-C11-N12-H23 -61° | 0.36
3: C1-O2-C3-O4 0°; O2-C3-C5-C6 1°; C8-C9-N10-C11 13°; C9-N10-C11-N12 -85°; N10-C11-N12-H23 -56° | 0.86
4: C1-O2-C3-O4 0°; O2-C3-C5-C6 4°; C8-C9-N10-C11 162°; C9-N10-C11-N12 -69°; N10-C11-N12-H23 70° | 0.88
5: C1-O2-C3-O4 0°; O2-C3-C5-C6 179°; C8-C9-N10-C11 168°; C9-N10-C11-N12 85°; N10-C11-N12-H23 55° | 0.91

**CC(=O)OCC(=O)c1ccc([N+](=O)[O-])cc1**

1: C1-C2-O4-C5 172°; C2-O4-C5-C6 -74°; O4-C5-C6-O7 -1°; C5-C6-C8-C9 1°; C10-C11-N12-O13 -1° | 0.00
2: C1-C2-O4-C5 180°; C2-O4-C5-C6 -60°; O4-C5-C6-O7 152°; C5-C6-C8-C9 156°; C10-C11-N12-O13 0° | 0.84
3: C1-C2-O4-C5 -178°; C2-O4-C5-C6 -126°; O4-C5-C6-O7 -124°; C5-C6-C8-C9 21°; C10-C11-N12-O13 -179° | 1.16
4: C1-C2-O4-C5 -179°; C2-O4-C5-C6 -169°; O4-C5-C6-O7 -128°; C5-C6-C8-C9 -168°; C10-C11-N12-O13 180° | 1.96

**O=CC(=S)CCCO**

1: O1-C2-C3-S4 -171°; C2-C3-C5-C6 -96°; C3-C5-C6-C7 63°; C5-C6-C7-O8 61°; C6-C7-O8-H16 -80°; hydrogen bond O8-H···O1 2.05 Å | 0.00
2: O1-C2-C3-S4 -165°; C2-C3-C5-C6 90°; C3-C5-C6-C7 -61°; C5-C6-C7-O8 72°; C6-C7-O8-H16 -173° | 1.15
3: O1-C2-C3-S4 -177°; C2-C3-C5-C6 -83°; C3-C5-C6-C7 -59°; C5-C6-C7-O8 -54°; C6-C7-O8-H16 79° | 1.26
4: O1-C2-C3-S4 178°; C2-C3-C5-C6 78°; C3-C5-C6-C7 -177°; C5-C6-C7-O8 59°; C6-C7-O8-H16 63° | 1.88
5: O1-C2-C3-S4 -169°; C2-C3-C5-C6 -108°; C3-C5-C6-C7 80°; C5-C6-C7-O8 -60°; C6-C7-O8-H16 91°; hydrogen bond O8-H···O1 2.15 Å | 1.94

16
O=CC(=S)CCCO conformer 1, 0.00 kcal/mol
O 2.090 -0.587 0.654
C 2.086 0.137 -0.316
C 0.935 1.036 -0.660
S 0.986 1.772 -2.106
C -0.193 1.143 0.318
C -1.349 0.192 -0.023
C -0.976 -1.280 0.039
O -0.544 -1.677 1.324
H 2.925 0.170 -1.025
H -0.562 2.167 0.303
H 0.175 0.917 1.319
H -1.720 0.429 -1.023
H -2.156 0.378 0.686
H -0.217 -1.516 -0.715
H -1.854 -1.881 -0.194
H 0.372 -1.400 1.419

16
O=CC(=S)CCCO conformer 2, 1.15 kcal/mol
O -1.387 -0.895 -1.723
C -1.502 -1.249 -0.573
C -0.326 -1.446 0.341
S -0.567 -2.266 1.718
C 0.986 -0.883 -0.108
C 1.199 0.557 0.381
C 0.166 1.541 -0.122
O -1.060 1.274 0.555
H -2.474 -1.492 -0.120
H 1.785 -1.510 0.281
H 1.014 -0.899 -1.199
H 1.197 0.574 1.472
H 2.183 0.886 0.047
H 0.036 1.431 -1.202
H 0.495 2.562 0.088
H -1.746 1.817 0.164

16
O=CC(=S)CCCO conformer 3, 1.26 kcal/mol
O 2.780 -0.591 0.555
C 2.290 0.508 0.660
C 0.816 0.717 0.866
S 0.277 2.248 0.927
C -0.042 -0.502 0.943
C -0.423 -1.023 -0.454
C -1.175 -0.005 -1.298
O -2.322 0.509 -0.642
H 2.883 1.433 0.604
H 0.510 -1.284 1.464
H -0.947 -0.269 1.498
H 0.474 -1.341 -0.989
H -1.052 -1.901 -0.310
H -1.530 -0.485 -2.208
H -0.510 0.809 -1.600
H -2.027 1.177 -0.017

16
O=CC(=S)CCCO conformer 4, 1.88 kcal/mol
O -1.103 0.919 2.172
C 0.037 0.642 2.464
C 0.906 -0.225 1.598
S 2.431 -0.484 2.087
C 0.301 -0.737 0.334
C 0.285 0.357 -0.739
C -0.396 -0.118 -2.011
O -1.737 -0.524 -1.796
H 0.521 1.006 3.383
H -0.727 -1.045 0.528
H 0.873 -1.593 -0.020
H 1.309 0.657 -0.973
H -0.236 1.238 -0.357
H -0.343 0.666 -2.770
H 0.115 -0.997 -2.404
H -2.237 0.238 -1.497

**C=C(C)C[SiH2]c1ccccc1**

1: C1-C2-C4-Si5 -83°; C2-C4-Si5-C6 -49°; C4-Si5-C6-C7 -93° | 0.00
2: C1-C2-C4-Si5 -92°; C2-C4-Si5-C6 69°; C4-Si5-C6-C7 -81° | 0.19
3: C1-C2-C4-Si5 -91°; C2-C4-Si5-C6 67°; C4-Si5-C6-C7 78° | 0.28
4: C1-C2-C4-Si5 -96°; C2-C4-Si5-C6 -177°; C4-Si5-C6-C7 -74° | 0.81
5: C1-C2-C4-Si5 0°; C2-C4-Si5-C6 -64°; C4-Si5-C6-C7 129° | 2.10

**C=C(N)/C=C/C(=O)OC**

1: C1-C2-N3-H12 142°; C1-C2-C4-C5 172°; C4-C5-C6-O7 -2°; C5-C6-O8-C9 -180° | 0.00
2: C1-C2-N3-H12 -142°; C1-C2-C4-C5 -172°; C4-C5-C6-O7 -178°; C5-C6-O8-C9 -180° | 0.60
3: C1-C2-N3-H12 16°; C1-C2-C4-C5 -35°; C4-C5-C6-O7 0°; C5-C6-O8-C9 180° | 2.68
4: C1-C2-N3-H12 143°; C1-C2-C4-C5 -35°; C4-C5-C6-O7 -178°; C5-C6-O8-C9 -180° | 3.29
5: C1-C2-N3-H12 -151°; C1-C2-C4-C5 -27°; C4-C5-C6-O7 0°; C5-C6-O8-C9 -180° | 3.30

18
C=C(N)/C=C/C(=O)OC conformer 1, 0.00 kcal/mol
C 3.172 1.009 -0.729
C 2.111 0.852 0.084
N 2.145 1.124 1.454
C 0.875 0.292 -0.446
C -0.189 -0.060 0.288
C -1.385 -0.615 -0.373
O -1.528 -0.771 -1.562
O -2.326 -0.938 0.533
C -3.518 -1.492 -0.030
H 4.107 1.413 -0.370
H 3.110 0.701 -1.760
H 1.299 1.546 1.803
H 2.951 1.659 1.733
H 0.825 0.153 -1.518
H -0.209 0.012 1.366
H -3.996 -0.770 -0.687
H -4.157 -1.727 0.813
H -3.285 -2.388 -0.599

18
C=C(N)/C=C/C(=O)OC conformer 2, 0.60 kcal/mol
C -1.855 2.231 1.162
C -1.521 1.503 0.082
N -2.094 1.691 -1.178
C -0.453 0.514 0.179
C 0.070 -0.149 -0.862
C 1.142 -1.151 -0.738
O 1.635 -1.721 -1.682
O 1.521 -1.371 0.534
C 2.563 -2.340 0.675
H -1.318 2.102 2.088
H -2.638 2.974 1.125
H -2.256 0.834 -1.683
H -2.927 2.255 -1.156
H -0.074 0.319 1.173
H -0.245 0.032 -1.880
H 2.247 -3.297 0.270
H 3.458 -2.012 0.153
H 2.747 -2.416 1.741

18
C=C(N)/C=C/C(=O)OC conformer 3, 2.68 kcal/mol
C -1.403 -2.469 0.799
C -0.881 -1.463 1.518
N -0.803 -1.471 2.915
C -0.444 -0.202 0.909
C 0.115 -0.094 -0.301
C 0.494 1.236 -0.819
O 0.351 2.285 -0.240
O 1.036 1.134 -2.045
C 1.425 2.385 -2.621
H -1.716 -3.391 1.270
H -1.566 -2.357 -0.260
H -0.937 -2.379 3.327
H 0.017 -1.018 3.285
H -0.572 0.702 1.495
H 0.315 -0.953 -0.924
H 2.132 2.896 -1.972
H 1.883 2.139 -3.572
H 0.554 3.019 -2.765

18
C=C(N)/C=C/C(=O)OC conformer 4, 3.29 kcal/mol
C 2.726 -0.603 -1.102
C 2.085 0.333 -0.385
N 2.707 1.480 0.123
C 0.686 0.185 0.034
C -0.258 -0.412 -0.704
C -1.654 -0.590 -0.263
O -2.490 -1.162 -0.920
O -1.906 -0.048 0.941
C -3.255 -0.210 1.386
H 3.755 -0.470 -1.405
H 2.237 -1.531 -1.348
H 2.128 2.304 0.098
H 3.612 1.662 -0.280
H 0.418 0.604 0.996
H -0.045 -0.808 -1.686
H -3.487 -1.265 1.512
H -3.313 0.311 2.334
H -3.946 0.221 0.666

**C=C(N)/C=C\C(=O)OC**

1: C1-C2-N3-H12 154°; C1-C2-C4-C5 -174°; C4-C5-C6-O7 13°; C5-C6-O8-C9 -179°; hydrogen bond N3-H···O7 1.85 Å | 0.00
2: C1-C2-N3-H12 146°; C1-C2-C4-C5 180°; C4-C5-C6-O7 -143°; C5-C6-O8-C9 178° | 3.58
3: C1-C2-N3-H12 -13°; C1-C2-C4-C5 54°; C4-C5-C6-O7 -128°; C5-C6-O8-C9 -176° | 5.20

18
C=C(N)/C=C\C(=O)OC conformer 1, 0.00 kcal/mol
C 2.242 -0.312 -2.517
C 1.395 -0.406 -1.468
N 1.395 -1.471 -0.591
C 0.388 0.647 -1.346
C -0.538 0.950 -0.414
C -0.807 0.328 0.893
O -0.117 -0.452 1.514
O -1.973 0.787 1.375
C -2.334 0.266 2.658
H 2.145 0.493 -3.226
H 3.024 -1.042 -2.677
H 1.050 -1.278 0.338
H 2.226 -2.037 -0.619
H 0.393 1.309 -2.203
H -1.192 1.784 -0.626
H -1.573 0.511 3.393
H -2.446 -0.814 2.608
H -3.277 0.738 2.907

18
C=C(N)/C=C\C(=O)OC conformer 2, 3.58 kcal/mol
C 0.364 1.698 2.581
C 0.103 0.976 1.472
N -0.433 1.538 0.320
C 0.300 -0.471 1.551
C 0.137 -1.474 0.670
C -0.275 -1.494 -0.751
O -0.967 -2.365 -1.214
O 0.253 -0.509 -1.508
C -0.129 -0.566 -2.890
H 0.237 2.771 2.597
H 0.684 1.211 3.488
H -0.105 1.124 -0.537
H -0.387 2.543 0.309
H 0.598 -0.785 2.544
H 0.262 -2.480 1.046
H 0.377 0.267 -3.364
H -1.207 -0.472 -2.987
H 0.188 -1.509 -3.326

18
C=C(N)/C=C\C(=O)OC conformer 3, 5.20 kcal/mol
C 0.382 -0.401 1.832
C 0.438 -1.294 0.834
N 1.552 -2.095 0.559
C -0.745 -1.616 0.017
C -1.493 -0.724 -0.638
C -1.217 0.735 -0.691
O -2.036 1.579 -0.425
O 0.027 1.008 -1.108
C 0.358 2.400 -1.091
H -0.548 0.089 2.072
H 1.250 -0.183 2.438
H 2.386 -1.801 1.042
H 1.729 -2.211 -0.426
H -1.025 -2.662 -0.020
H -2.407 -1.030 -1.127
H -0.324 2.961 -1.724
H 0.300 2.784 -0.076
H 1.372 2.462 -1.467